**Computed electron affinities of radicals (gas phase, 298.15 K, machine-learned potential, ±1.9 kJ/mol)**

| radical | anion | electron affinity (kJ/mol) |
| --- | --- | --- |
| NC(=O)[C](O)CC=O | NC(=O)[C-](O)CC=O | 143.3 |
| N#C[CH]C(O)CC=O | N#C[CH-]C(O)CC=O | 207.1 |
| O=CCC(O)[CH]C(=O)O | O=CCC(O)[CH-]C(=O)O | 231.8 |
| O=C[CH]C(O)B(O)O | O=C[CH-]C(O)B(O)O | 234.2 |
| CSC(O)[CH]C=O | CSC(O)[CH-]C=O | 245.3 |
| NC(=O)C(O)[CH]C=O | NC(=O)C(O)[CH-]C=O | 253.4 |
| N#CCC(O)[CH]C=O | N#CCC(O)[CH-]C=O | 266.4 |
| [O]C(CC=O)CC(=O)O | O=CCC([O-])CC(=O)O | 281.3 |
| O=C[CH]C(O)CC(=O)O | O=C[CH-]C(O)CC(=O)O | 281.3 |
| CSC([O])CC=O | CSC([O-])CC=O | 285.2 |
| NC(=O)C([O])CC=O | NC(=O)C([O-])CC=O | 285.5 |
| N#CCC([O])CC=O | N#CCC([O-])CC=O | 291.7 |
| [NH]C(=O)C(O)CC=O | [NH-]C(=O)C(O)CC=O | 352.8 |
| [O]B(O)C(O)CC=O | O=CCC(O)B([O-])O | 360.2 |
| [O]C(=O)CC(O)CC=O | O=CCC(O)CC(=O)[O-] | 395.4 |